# Calculated proton affinities (gas phase, 298.15 K, ±0.02 eV)

## CC(CCCN)C1CC1

| ion formed | atom | proton affinity (eV) |
| --- | --- | --- |
| CC(CCC[NH3+])C1CC1 | N | 9.747 |

## CC(CCCN)N(C)C

| ion formed | atom | proton affinity (eV) |
| --- | --- | --- |
| CC(CCCN)[NH+](C)C | N | 10.751 |

## CC(CCCN)ON=O

| ion formed | atom | proton affinity (eV) |
| --- | --- | --- |
| CC(CCC[NH3+])ON=O | N | 9.794 |

## CC(CCCN)[N+](=O)[O-]

| ion formed | atom | proton affinity (eV) |
| --- | --- | --- |
| CC(CCC[NH3+])[N+](=O)[O-] | N | 9.712 |